**Reaction enthalpies from bond strengths, calculated (gas phase, 298.15 K, bond dissociation enthalpies in kJ/mol, machine-learned potential, ±1.8 kJ/mol)**

FC(F)N1CC1 + hydrogen ([H][H]) → C1CN1 + FCF: ΔH -5 kJ/mol
  broken: N-C in FC(F)N1CC1 377, H-H in hydrogen ([H][H]) 435
  formed: N-H in C1CN1 392, C-H in FCF 425

CN(C=O)CCl + methane (C) → CC(Cl)N(C)C=O + hydrogen ([H][H]): ΔH 39 kJ/mol
  broken: C-H in CN(C=O)CCl 406, C-H in methane (C) 438
  formed: C-C in CC(Cl)N(C)C=O 370, H-H in hydrogen ([H][H]) 435